A distorted molecule: calculated positions (nm), displacements from the relaxed shape (nm), forces (kJ/mol/nm, ±9) and work on the way back, half of force times distance (kJ/mol); atoms in the order of the SMILES, hydrogens last

# O=C(O)/C=C/CC(F)F

O1: at (-0.0242, -0.2867, 0.0230); moved by (-0.0039, 0.0069, -0.0064); force (38, -1407, -364); work (3.8)
C2: at (0.0234, -0.2161, 0.1057); moved by (0.0024, -0.0019, -0.0043); force (-421, 3100, 249); work (4.0)
O3: at (0.0784, -0.2507, 0.2224); moved by (-0.0019, 0.0004, -0.0031); force (123, 1633, -166); work (-0.5)
C4: at (0.0182, -0.0644, 0.0956); moved by (0.0030, 0.0026, -0.0022); force (610, -593, 1237); work (1.2)
C5: at (-0.0382, -0.0129, -0.0132); moved by (0.0025, -0.0024, -0.0040); force (-354, 987, -500); work (0.6)
C6: at (-0.0498, 0.1391, -0.0353); moved by (0.0007, 0.0021, -0.0057); force (-275, -1664, 4887); work (15.8)
C7: at (0.0154, 0.1763, -0.1534); moved by (-0.0010, -0.0039, 0.0044); force (3692, 1485, -4717); work (15.1)
F8: at (0.0110, 0.3109, -0.1751); moved by (0.0067, -0.0037, -0.0025); force (-418, 421, 437); work (2.7)
F9: at (-0.0414, 0.1240, -0.2699); moved by (0.0045, 0.0015, -0.0058); force (-167, -192, 1152); work (3.9)
H10: at (0.0797, -0.3426, 0.2198); moved by (-0.0013, 0.0051, -0.0060); force (154, -2772, 358); work (8.2)
H11: at (0.0601, -0.0083, 0.1857); moved by (0.0028, 0.0006, 0.0071); force (-662, -563, -1539); work (6.6)
H12: at (-0.0761, -0.0795, -0.0923); moved by (0.0049, -0.0044, -0.0059); force (234, 297, 511); work (1.6)
H13: at (0.0017, 0.1835, 0.0642); moved by (0.0060, -0.0076, 0.0114); force (-1169, -410, -2519); work (16.3)
H14: at (-0.1532, 0.1709, -0.0433); moved by (0.0017, 0.0030, -0.0063); force (-207, 31, 254); work (0.9)
H15: at (0.1257, 0.1551, -0.1670); moved by (0.0035, 0.0002, -0.0036); force (-1179, -353, 720); work (3.4)

Sum of the work: 83.6 kJ/mol. Energy above the relaxed shape: 82.9 kJ/mol